**Calculated reaction enthalpies from bond strengths (isolated molecules, 298.15 K, bond dissociation enthalpies in kJ/mol, machine-learned potential, ±1.9 kJ/mol)**

C#CCNCOC + C -> COC + C#CCNC; broken O-C in C#CCNCOC 347, C-H in C 438; formed O-C in COC 349, C-H in C#CCNC 393; ΔH 785 - 742 = 43 kJ/mol

C#CCNCS + N -> C#CCNN + CS; broken N-C in C#CCNCS 331, N-H in N 449; formed N-N in C#CCNN 278, C-H in CS 397; ΔH 780 - 675 = 105 kJ/mol